Vibrations, computed (isolated molecules, harmonic)

CC/C(=N/O)OB(OP(C)C)C(=O)c1sc(F)nc1Cl, C9H12BClFN2O4PS:

Frequencies (harmonic, cm-1): 23, 33, 44, 46, 52, 66, 70, 87, 98, 107, 119, 176, 181, 184, 186, 198, 217, 219, 238, 266, 271, 297, 316, 324, 346, 382, 386, 400, 424, 435, 460, 487, 572, 610, 620, 660, 669, 696, 701, 723, 743, 769, 792, 807, 832, 845, 873, 901, 928, 955, 964, 974, 1015, 1093, 1114, 1215, 1275, 1281, 1287, 1308, 1314, 1328, 1349, 1376, 1396, 1416, 1427, 1454, 1465, 1466, 1482, 1485, 1507, 1518, 1523, 1570, 1638, 1723, 3030, 3034, 3050, 3054, 3118, 3122, 3125, 3130, 3132, 3140, 3141, 3840
Zero-point energy: 138.2 kcal/mol
Entropy at 298.15 K (vibrations below 60 cm^-1 counted as 60): 668.7 J/(mol K)
Rotational constants (GHz): 0.313, 0.214, 0.164

C(/CNc1cnsn1)=N/c1ccccn1, C9H9N5S:

Frequencies (harmonic, cm-1): 28, 47, 52, 67, 115, 178, 189, 276, 306, 388, 416, 428, 483, 505, 517, 593, 603, 635, 675, 703, 707, 756, 763, 804, 809, 825, 864, 867, 900, 926, 961, 984, 1011, 1012, 1022, 1066, 1099, 1118, 1128, 1164, 1227, 1245, 1272, 1279, 1317, 1359, 1381, 1409, 1419, 1465, 1481, 1503, 1527, 1584, 1610, 1642, 1700, 3083, 3130, 3146, 3177, 3196, 3214, 3216, 3221, 3528
Zero-point energy: 113.4 kcal/mol
Entropy at 298.15 K (vibrations below 60 cm^-1 counted as 60): 471.3 J/(mol K)
Rotational constants (GHz): 1.751, 0.239, 0.221

NC[C@H](C=O)[C@H](C/C=N\O)c1nnn(C(F)(F)F)n1, C8H11F3N6O2:

Frequencies (harmonic, cm-1): 13, 34, 50, 63, 71, 80, 90, 110, 129, 137, 173, 186, 224, 266, 284, 303, 326, 369, 383, 399, 410, 429, 442, 481, 524, 593, 607, 646, 673, 697, 704, 760, 794, 798, 817, 873, 881, 918, 929, 945, 968, 1002, 1019, 1043, 1073, 1108, 1119, 1158, 1161, 1194, 1207, 1229, 1241, 1250, 1261, 1277, 1313, 1336, 1343, 1353, 1368, 1379, 1400, 1419, 1423, 1439, 1440, 1493, 1517, 1551, 1662, 1704, 1769, 2959, 3020, 3028, 3078, 3089, 3089, 3132, 3173, 3509, 3593, 3837
Zero-point energy: 137.7 kcal/mol
Entropy at 298.15 K (vibrations below 60 cm^-1 counted as 60): 582.6 J/(mol K)
Rotational constants (GHz): 0.607, 0.249, 0.208

NC[C@H](C=O)[C@@H](C/C=N/O)c1nnn(C(F)(F)F)n1, C8H11F3N6O2:

Frequencies (harmonic, cm-1): 16, 28, 38, 41, 58, 82, 84, 110, 110, 145, 165, 182, 218, 232, 268, 295, 328, 346, 358, 390, 406, 419, 427, 456, 499, 566, 596, 602, 612, 652, 704, 762, 791, 810, 822, 863, 874, 916, 959, 965, 994, 1018, 1025, 1063, 1083, 1096, 1125, 1148, 1166, 1205, 1214, 1228, 1233, 1260, 1271, 1281, 1286, 1315, 1338, 1358, 1377, 1388, 1410, 1417, 1425, 1443, 1444, 1483, 1501, 1548, 1676, 1706, 1771, 2926, 3025, 3044, 3062, 3081, 3094, 3112, 3124, 3506, 3595, 3843
Zero-point energy: 137.1 kcal/mol
Entropy at 298.15 K (vibrations below 60 cm^-1 counted as 60): 592.0 J/(mol K)
Rotational constants (GHz): 0.474, 0.258, 0.191

CSN1CC[C@H](C2CC2)CC1=O, C9H15NOS:

Frequencies (harmonic, cm-1): 44, 63, 82, 120, 132, 146, 181, 196, 261, 273, 324, 356, 382, 433, 478, 512, 603, 644, 671, 723, 781, 831, 833, 882, 912, 925, 951, 973, 982, 985, 1015, 1018, 1051, 1077, 1097, 1137, 1154, 1171, 1184, 1196, 1202, 1225, 1265, 1277, 1303, 1318, 1330, 1339, 1368, 1391, 1430, 1442, 1462, 1469, 1474, 1492, 1495, 1519, 1526, 1736, 2993, 3006, 3031, 3035, 3044, 3090, 3105, 3116, 3136, 3140, 3142, 3146, 3154, 3227, 3240
Zero-point energy: 145.0 kcal/mol
Entropy at 298.15 K (vibrations below 60 cm^-1 counted as 60): 466.7 J/(mol K)
Rotational constants (GHz): 1.948, 0.418, 0.381

C[S@](=O)/C=C/C=C/C=C\C(F)F, C8H10F2OS:

Frequencies (harmonic, cm-1): 24, 34, 49, 67, 114, 140, 191, 203, 220, 229, 291, 342, 352, 374, 410, 456, 541, 548, 561, 673, 692, 765, 772, 805, 886, 951, 956, 975, 998, 1018, 1025, 1086, 1119, 1131, 1155, 1162, 1205, 1259, 1295, 1316, 1330, 1335, 1371, 1387, 1453, 1466, 1472, 1619, 1670, 1698, 3044, 3127, 3147, 3151, 3157, 3158, 3161, 3172, 3178, 3194
Zero-point energy: 103.9 kcal/mol
Entropy at 298.15 K (vibrations below 60 cm^-1 counted as 60): 489.1 J/(mol K)
Rotational constants (GHz): 2.220, 0.199, 0.193